Computed geometry (gas phase, Å, at the energy minimum)

25
C6H15NO2Si
H -1.772 -1.408 1.603
H 0.764 -2.905 -1.480
H -1.593 1.839 -0.766
O -1.388 0.554 -2.934
H 2.656 -0.769 -0.322
C -0.440 0.052 -0.984
H 0.356 3.287 1.866
C -0.728 -1.167 1.809
H 0.591 -3.634 0.121
H -0.688 -0.185 2.277
H -0.350 -1.905 2.518
N -0.858 -0.449 -2.087
Si 0.285 -1.196 0.244
H -1.654 0.047 -3.704
C -0.544 1.525 -0.714
H 2.503 -1.463 1.291
H 2.131 0.247 1.027
C 0.190 -2.876 -0.554
C 2.062 -0.750 0.593
H -0.003 2.084 -1.487
H 0.501 3.754 0.157
O -0.006 1.787 0.564
H -0.839 -3.141 -0.794
C -0.070 3.159 0.876
H -1.105 3.514 0.880

Structure: COC/C(=N\O)[Si](C)(C)C

27
C11H14OS
H 2.064 2.377 -3.063
C -0.705 0.104 1.116
H -1.644 2.451 0.077
C -0.521 -0.812 2.069
H 0.620 -0.915 3.877
H -1.321 -1.498 2.328
H -0.246 2.870 -1.894
O 1.356 -2.257 2.588
H 2.453 -0.204 -3.347
C 1.602 0.277 -2.898
H 0.117 0.765 0.857
C -1.882 0.611 -1.128
H 1.473 -0.193 2.500
H 2.288 -3.396 1.210
H -2.767 -0.372 0.646
C 1.374 1.613 -2.739
S 0.309 -0.658 -2.274
H 2.575 -1.649 1.027
C 0.773 -0.983 2.801
C -2.333 1.649 -0.146
C 0.127 1.879 -2.106
C 1.828 -2.414 1.267
H 1.021 -2.346 0.535
C -0.571 0.745 -1.795
H -3.376 1.924 -0.141
C -1.954 0.280 0.358
H -2.659 0.152 -1.725

Structure: COC/C=C/[C@H]1C[C@H]1c1cccs1

27
C11H14OS
H 0.488 -3.264 -2.450
H 0.941 -0.816 -2.692
C 1.555 -0.559 1.871
C -0.801 3.613 0.433
C 0.197 0.062 1.762
H -1.922 -0.689 -1.495
H 1.737 -1.246 2.682
C -0.077 -2.558 -1.842
H 1.466 0.363 -0.718
H 1.009 4.659 0.962
C 0.054 1.473 1.351
H 0.165 -1.959 0.884
H -2.441 -2.225 -0.767
H -0.232 -3.008 -0.857
H 1.912 2.386 1.941
C 0.638 -0.997 0.756
H -3.185 -1.663 -2.280
O -1.325 -2.411 -2.502
C 0.456 3.732 0.951
H -1.409 4.378 -0.020
C 0.659 -1.257 -1.744
H -0.540 -0.285 2.474
C -2.259 -1.705 -1.714
S -1.388 2.011 0.576
H 2.402 0.048 1.584
C 0.945 2.504 1.478
C 0.952 -0.587 -0.623

Structure: COC/C=C\[C@H]1C[C@H]1c1cccs1

27
C9H15NO2
C -0.027 -2.939 -1.794
C 0.082 3.713 0.815
N 0.607 2.614 1.589
C -1.344 -0.860 -1.345
H 1.481 3.704 3.138
H -0.982 3.567 0.640
H -0.879 1.644 -0.528
H -0.873 -0.400 -2.215
C 0.294 -4.266 -1.167
H 1.248 -4.634 -1.532
O -0.044 -1.350 0.589
C -1.404 -2.365 -1.515
H 2.620 3.187 1.883
H 0.869 0.576 1.762
O 0.759 -2.351 -2.506
C 0.383 1.348 1.177
H -2.343 -0.428 -1.255
C -0.538 -0.479 -0.117
C -0.392 0.948 0.139
H 0.219 4.637 1.371
H -2.036 -2.624 -2.367
H -1.827 -2.838 -0.630
H 0.333 -4.126 -0.087
H 1.971 2.009 3.034
H 0.585 3.804 -0.153
H -0.497 -4.986 -1.379
C 1.733 2.896 2.454

Structure: CC(=O)CCC(=O)/C=C/N(C)C

26
C11H11FO3
C -2.220 -3.117 -2.043
O -3.604 -3.248 -1.928
C -0.329 0.436 0.011
O -2.560 -0.968 -1.131
H -0.996 -0.125 0.675
C 1.859 3.152 1.539
O -1.079 1.388 -0.716
C 2.434 1.024 2.540
H -1.706 -3.898 -1.473
H 1.315 -0.659 1.845
H 1.409 -0.459 -1.049
H -1.901 -3.221 -3.087
C 0.696 1.147 0.858
H 0.291 3.092 0.070
C 0.896 2.520 0.757
C -0.293 -1.522 -1.608
H -1.850 0.904 -1.038
C 0.337 -0.553 -0.927
C 2.609 2.391 2.414
H 2.027 4.217 1.477
H -3.920 -2.408 -1.570
H 0.282 -2.190 -2.238
F 3.538 2.996 3.173
C -1.740 -1.775 -1.547
C 1.469 0.409 1.753
H 3.036 0.467 3.242

Structure: O=C(/C=C\[C@H](O)c1ccc(F)cc1)CO